Computed proton affinities (gas phase, 298.15 K, ±0.5 kcal/mol)

**COCCC(C)N[N+](=O)[O-]**

ion formed: atom; proton affinity (kcal/mol)
- C[OH+]CCC(C)N[N+](=O)[O-]: O; 205.8
- COCCC(C)[NH2+][N+](=O)[O-]: N; 203.6

**COCCC(C)OS(=O)(=O)O**

- C[OH+]CCC(C)OS(=O)(=O)O: O; 203.9

**COCCC(C)SC**

- C[OH+]CCC(C)SC: O; 212.4
- COCCC(C)[SH+]C: S; 210.0

**COCCC(C)[N+](=O)[O-]**

- C[OH+]CCC(C)[N+](=O)[O-]: O; 203.5

**COCCC(C)c1ccccc1**

- C[OH+]CCC(C)c1ccccc1: O; 206.5

**COOC(C)CCCl**

- CO[OH+]C(C)CCCl: O; 194.8
- C[OH+]OC(C)CCCl: O; 193.8